Bond strengths (computed, isolated molecules, 298.15 K, ±2 kJ/mol)

Fc1ccnc(Cl)n1:

| bond | radicals formed | bond dissociation enthalpy (kJ/mol) |
| --- | --- | --- |
| C-F | fluorine atom, [F] + Clc1n[c]ccn1 | 527.8 |
| C-Cl | Fc1ccn[c]n1 + chlorine atom, [Cl] | 390.9 |
| C-H | Fc1[c]cnc(Cl)n1 + hydrogen atom, [H] | 491.4 |
| C-H | Fc1c[c]nc(Cl)n1 + hydrogen atom, [H] | 455.9 |

NC(=O)c1cc(C(=O)O)n[nH]1:

| bond | radicals formed | bond dissociation enthalpy (kJ/mol) |
| --- | --- | --- |
| C-N | amino radical, [NH2] + O=[C]c1cc(C(=O)O)n[nH]1 | 429.4 |
| C-C | N[C]=O + O=C(O)c1c[c][nH]n1 | 461.0 |
| C-C | NC(=O)c1c[c]n[nH]1 + O=[C]O | 463.7 |
| C-O | NC(=O)c1cc([C]=O)n[nH]1 + hydroxyl radical, [OH] | 459.3 |
| N-H | [NH]C(=O)c1cc(C(=O)O)n[nH]1 + hydrogen atom, [H] | 475.4 |
| C-H | NC(=O)c1[c]c(C(=O)O)n[nH]1 + hydrogen atom, [H] | 510.8 |
| O-H | NC(=O)c1cc(C([O])=O)n[nH]1 + hydrogen atom, [H] | 464.6 |
| N-H | NC(=O)C1=CC(C(=O)O)=N[N]1 + hydrogen atom, [H] | 466.2 |